# Computed bond strengths (isolated molecules, 298.15 K, machine-learned potential, ±0.02 eV)

## CN(C)C(N)C(=O)NCC(F)(F)F

| bond | radicals formed | bond dissociation enthalpy (eV) |
| --- | --- | --- |
| C-N | C[N]C + N[CH]C(=O)NCC(F)(F)F | 3.089 |
| C-N | CN(C)[CH]C(=O)NCC(F)(F)F + amino radical, [NH2] | 3.436 |
| C-N | methyl radical, [CH3] + C[N]C(N)C(=O)NCC(F)(F)F | 3.483 |
| C-H | CN(C)[C](N)C(=O)NCC(F)(F)F + hydrogen atom, [H] | 3.605 |
| C-C | CN(C)[CH]N + O=[C]NCC(F)(F)F | 3.690 |
| C-C | [CH2]NC(=O)C(N)N(C)C + F[C](F)F | 4.019 |
| C-H | CN(C)C(N)C(=O)N[CH]C(F)(F)F + hydrogen atom, [H] | 4.101 |
| C-H | [CH2]N(C)C(N)C(=O)NCC(F)(F)F + hydrogen atom, [H] | 4.168 |
| C-N | CN(C)C(N)C([NH])=O + [CH2]C(F)(F)F | 4.357 |
| C-N | CN(C)C(N)[C]=O + [NH]CC(F)(F)F | 4.401 |
| N-H | CN(C)C([NH])C(=O)NCC(F)(F)F + hydrogen atom, [H] | 4.444 |
| N-H | CN(C)C(N)C(=O)[N]CC(F)(F)F + hydrogen atom, [H] | 4.849 |
| C-F | CN(C)C(N)C(=O)NC[C](F)F + fluorine atom, [F] | 5.543 |

## CN(C)C(N)C(=O)NCC1CC1

| bond | radicals formed | bond dissociation enthalpy (eV) |
| --- | --- | --- |
| C-N | C[N]C + N[CH]C(=O)NCC1CC1 | 2.907 |
| C-N | CN(C)[CH]C(=O)NCC1CC1 + amino radical, [NH2] | 3.321 |
| C-N | methyl radical, [CH3] + C[N]C(N)C(=O)NCC1CC1 | 3.470 |
| C-C | CN(C)[CH]N + O=[C]NCC1CC1 | 3.601 |
| C-H | CN(C)[C](N)C(=O)NCC1CC1 + hydrogen atom, [H] | 3.636 |
| C-H | CN(C)C(N)C(=O)N[CH]C1CC1 + hydrogen atom, [H] | 3.964 |
| C-C | [CH2]NC(=O)C(N)N(C)C + [CH]1CC1 | 3.986 |
| C-H | [CH2]N(C)C(N)C(=O)NCC1CC1 + hydrogen atom, [H] | 4.059 |
| C-N | CN(C)C(N)C([NH])=O + [CH2]C1CC1 | 4.182 |
| C-N | CN(C)C(N)[C]=O + [NH]CC1CC1 | 4.350 |
| N-H | CN(C)C([NH])C(=O)NCC1CC1 + hydrogen atom, [H] | 4.365 |
| C-H | CN(C)C(N)C(=O)NC[C]1CC1 + hydrogen atom, [H] | 4.644 |
| C-H | CN(C)C(N)C(=O)NCC1[CH]C1 + hydrogen atom, [H] | 4.708 |
| N-H | CN(C)C(N)C(=O)[N]CC1CC1 + hydrogen atom, [H] | 4.859 |